## Reaction energies (computed, gas phase, 298.15 K, from a machine-learned potential, ±3 kJ/mol)

reaction: reaction enthalpy (kJ/mol)
c1ncc2[nH]ccc2n1 + nitric acid, O[N+](=O)[O-] -> O=[N+]([O-])c1ncnc2cc[nH]c12 + water, O: -130
c1ncc2[nH]ccc2n1 + chlorine, ClCl -> Clc1cc2ncncc2[nH]1 + hydrogen chloride, Cl: -114
c1ncc2[nH]ccc2n1 + nitric acid, O[N+](=O)[O-] -> O=[N+]([O-])c1c[nH]c2cncnc12 + water, O: -103
c1ncc2[nH]ccc2n1 + chlorine, ClCl -> Clc1c[nH]c2cncnc12 + hydrogen chloride, Cl: -106
CCN1CCN(N(C)C)CC1 + methane, C -> ethane, CC + CN1CCN(N(C)C)CC1: 14
CCN1CCN(N(C)C)CC1 + chlorine, ClCl -> CCN1CCN(N(C)C)CC1Cl + hydrogen chloride, Cl: -146
CCN1CCN(N(C)C)CC1 + chlorine, ClCl -> CCN1CCN(N(C)C)C(Cl)C1 + hydrogen chloride, Cl: -125
CSc1ccc(C)cc1C#N + nitric acid, O[N+](=O)[O-] -> CSc1cc([N+](=O)[O-])c(C)cc1C#N + water, O: -109
CSc1ccc(C)cc1C#N + water, O -> CSc1ccc(C)cc1C(N)=O: -73
CSc1ccc(C)cc1C#N + chlorine, ClCl -> CSc1cc(Cl)c(C)cc1C#N + hydrogen chloride, Cl: -123
CSc1ccc(C)cc1C#N + chlorine, ClCl -> Cc1ccc(SCCl)c(C#N)c1 + hydrogen chloride, Cl: -113
O=C(S)Cc1ccco1 + chlorine, ClCl -> O=C(S)Cc1cc(Cl)co1 + hydrogen chloride, Cl: -108
O=C(S)Cc1ccco1 + nitric acid, O[N+](=O)[O-] -> O=C(S)Cc1occc1[N+](=O)[O-] + water, O: -114
O=C(S)Cc1ccco1 + chlorine, ClCl -> O=C(S)C(Cl)c1ccco1 + hydrogen chloride, Cl: -99
O=C(S)Cc1ccco1 + chlorine, ClCl -> O=C(S)Cc1ccc(Cl)o1 + hydrogen chloride, Cl: -110
CC(=O)OC1CCC(=O)C(C2CC2)C1 + methane, C -> ethane, CC + O=COC1CCC(=O)C(C2CC2)C1: 42
CC(=O)OC1CCC(=O)C(C2CC2)C1 + hydrogen cyanide, C#N -> CC(=O)OC1CCC(O)(C#N)C(C2CC2)C1: -49
CC(=O)OC1CCC(=O)C(C2CC2)C1 + hydrogen, [H][H] -> CC(=O)OC1CCC(=O)C(C(C)C)C1: -154
CC(=O)OC1CCC(=O)C(C2CC2)C1 + hydroxylamine, NO -> CC(=O)OC1CCC(=NO)C(C2CC2)C1 + water, O: -45
CC(C)c1csc(S)n1 + nitric acid, O[N+](=O)[O-] -> CC(C)c1nc(S)sc1[N+](=O)[O-] + water, O: -102
CC(C)c1csc(S)n1 + chlorine, ClCl -> CC(CCl)c1csc(S)n1 + hydrogen chloride, Cl: -121
CC(C)c1csc(S)n1 + chlorine, ClCl -> CC(C)c1nc(S)sc1Cl + hydrogen chloride, Cl: -104
CC(C)c1csc(S)n1 + methane, C -> propane, CCC + Cc1csc(S)n1: 18